Relaxed molecules: calculated positions (pm); atoms in no particular order

H1: at (-26.5, -154.6, -174.2)
C2: at (-61.3, -170.3, -72.0)
H3: at (-170.4, -171.2, -73.9)
H4: at (-14.9, -0.1, 287.6)
C5: at (-50.2, -76.5, 218.2)
H6: at (-27.7, -269.1, -40.2)
Si7: at (-28.5, 187.5, -178.6)
H8: at (228.9, 48.7, 97.4)
H9: at (117.6, 201.5, -196.2)
H10: at (233.1, -125.2, 68.9)
H11: at (-77.5, 91.1, -279.5)
H12: at (224.1, -13.7, -67.3)
H13: at (-90.6, 318.5, -206.8)
H14: at (-158.9, -80.9, 226.1)
C15: at (-68.3, 128.3, -6.6)
H16: at (-10.4, -172.5, 251.3)
H17: at (-177.2, 124.0, 3.8)
C18: at (189.4, -31.3, 34.6)
H19: at (-33.2, 203.8, 64.5)
Si20: at (2.8, -37.9, 43.2)

Bonds of each atom but hydrogen, with their lengths:
C2: H1 109.1, H3 109.1, H6 109.1, Si20 186.8
C5: H4 109.1, H14 109.1, H16 109.1, Si20 186.9
Si7: H9 147.8, H11 147.9, H13 147.7, C15 186.2
C15: Si7 186.2, H17 109.5, H19 109.5, Si20 187.5
C18: H8 109.1, H10 109.1, H12 109.1, Si20 186.9
Si20: C2 186.8, C5 186.9, C15 187.5, C18 186.9

SMILES: C[Si](C)(C)C[SiH3]

Atoms in the order of the SMILES: C2, Si20, C18, C5, C15, Si7

---

C1: at (256.3, -90.2, 151.0)
H2: at (245.3, 55.4, -61.0)
C3: at (62.5, -302.0, -87.2)
H4: at (291.4, -181.0, 199.4)
C5: at (-96.8, 266.4, -38.5)
C6: at (146.4, -250.7, 5.2)
H7: at (148.6, -49.1, -162.4)
H8: at (342.0, -25.3, 132.7)
H9: at (188.1, -38.6, 219.0)
C10: at (-15.1, -231.8, -191.9)
H11: at (-112.3, 364.8, -80.1)
C12: at (-171.5, 84.9, 101.5)
F13: at (-417.2, 213.7, 111.9)
H14: at (-54.0, -134.3, -163.6)
H15: at (-245.2, 42.7, 168.4)
H16: at (89.5, 235.7, -139.2)
C17: at (16.4, 193.2, -71.6)
C18: at (-58.1, 12.3, 67.6)
F19: at (58.0, -213.3, -307.2)
H20: at (49.5, -409.2, -86.3)
C21: at (-190.8, 211.7, 48.2)
H22: at (188.8, -321.2, 75.7)
F23: at (-346.4, 379.6, -6.1)
F24: at (-121.4, -309.1, -227.4)
C25: at (-311.2, 291.7, 88.2)
H26: at (-43.8, -87.0, 108.1)
C27: at (159.8, -12.7, -60.2)
N28: at (193.1, -123.8, 25.1)
F29: at (-288.9, 361.8, 200.4)
C30: at (36.8, 65.6, -19.2)

Bonds of each atom but hydrogen, with their lengths:
C1: H4 108.7, H8 109.0, H9 109.3, N28 144.8
C3: C6 134.9, C10 148.0, H20 108.0
C5: H11 108.0, C17 138.8, C21 139.1
C6: C3 134.9, H22 108.3, N28 136.7
C10: C3 148.0, H14 108.7, F19 137.8, F24 136.1
C12: H15 108.1, C18 138.9, C21 138.9
F13: C25 133.7
C17: C5 138.8, H16 108.3, C30 139.4
C18: C12 138.9, H26 108.2, C30 139.2
F19: C10 137.8
C21: C5 139.1, C12 138.9, C25 150.0
F23: C25 133.6
F24: C10 136.1
C25: F13 133.7, C21 150.0, F23 133.6, F29 134.2
C27: H2 109.3, H7 109.1, N28 144.0, C30 151.5
N28: C1 144.8, C6 136.7, C27 144.0
F29: C25 134.2
C30: C17 139.4, C18 139.2, C27 151.5

Double bond: C3=C6
Aromatic bonds: C5:C17, C5:C21, C12:C18, C12:C21, C17:C30, C18:C30

C6=C3 Z: N28 and C10 on the same side

SMILES: CN(/C=C\C(F)F)Cc1ccc(C(F)(F)F)cc1

Atoms in the order of the SMILES: C1, N28, C6, C3, C10, F24, F19, C27, C30, C18, C12, C21, C25, F23, F29, F13, C5, C17

---

H1: at (-148.4, 169.0, 68.0)
H2: at (-53.5, 156.8, 293.5)
C3: at (-8.2, 99.4, -139.9)
C4: at (34.6, -106.8, -25.4)
H5: at (-257.6, 20.5, 234.4)
C6: at (60.8, 53.5, -251.3)
H7: at (-146.7, -116.6, 186.9)
H8: at (-52.0, 198.3, -142.2)
C9: at (104.1, -153.9, -136.0)
H10: at (148.4, 40.8, 212.6)
H11: at (26.0, -170.0, 61.6)
H12: at (71.1, 115.0, -339.5)
C13: at (-96.6, 76.7, 90.3)
Cl14: at (203.2, -132.1, -386.6)
C15: at (-161.6, -10.0, 195.9)
C16: at (-41.1, 69.1, 231.3)
O17: at (75.1, -3.9, 255.6)
C18: at (116.8, -73.4, -248.4)
C19: at (-22.8, 20.7, -25.4)
H20: at (148.3, -252.5, -135.4)

Bonds of each atom but hydrogen, with their lengths:
C3: C6 138.8, H8 108.2, C19 139.7
C4: C9 138.9, H11 107.9, C19 139.8
C6: C3 138.8, H12 108.0, C18 138.7
C9: C4 138.9, C18 138.8, H20 108.1
C13: H1 108.2, C15 151.3, C16 151.7, C19 148.2
Cl14: C18 173.2
C15: H5 107.8, H7 108.0, C13 151.3, C16 148.4
C16: H2 108.2, C13 151.7, C15 148.4, O17 139.4
O17: H10 96.0, C16 139.4
C18: C6 138.7, C9 138.8, Cl14 173.2
C19: C3 139.7, C4 139.8, C13 148.2

Aromatic bonds: C3:C6, C3:C19, C4:C9, C4:C19, C6:C18, C9:C18

SMILES: O[C@@H]1C[C@@H]1c1ccc(Cl)cc1

Atoms in the order of the SMILES: O17, C16, C15, C13, C19, C4, C9, C18, Cl14, C6, C3